Binding of pairs of molecules, computed (isolated molecules, best geometry found, against the relaxed molecules far apart, ±0.1 kcal/mol)

pair: energy gained on contact (kcal/mol); closest contact
NC(=O)[C@@H](O)S with c1cc[nH]c1: 8.3; O···H 2.10 Å